Computed electron affinities of radicals (gas phase, 298.15 K, machine-learned potential, ±2 kJ/mol):

| radical | anion | electron affinity (kJ/mol) |
| --- | --- | --- |
| CN(C)c1cccc(C[CH]C#N)c1 | CN(C)c1cccc(C[CH-]C#N)c1 | 151.9 |
| CC(=O)NC1C[N]CO1 | CC(=O)NC1C[N-]CO1 | 156.5 |
| O=C(OCCO)[C](O)Cc1ccccc1 | O=C(OCCO)[C-](O)Cc1ccccc1 | 161.4 |
| [CH2]C(=O)NC1CNCO1 | [CH2-]C(=O)NC1CNCO1 | 185.2 |
| COCCC(=N[O])c1ccc(C#N)cc1 | COCCC(=N[O-])c1ccc(C#N)cc1 | 240.3 |
| [O]CCOC(=O)C(O)Cc1ccccc1 | O=C(OCC[O-])C(O)Cc1ccccc1 | 253.4 |
| [O]C(Cc1ccccc1)C(=O)OCCO | O=C(OCCO)C([O-])Cc1ccccc1 | 264.5 |
| CC(=O)[N]C1CNCO1 | CC(=O)[N-]C1CNCO1 | 276.1 |